## Geometry (computed, isolated molecules, Å, at the energy minimum)

31
C12H15NO2Si
N -5.80 -1.18 -0.97
O -6.26 -2.31 -0.86
C 2.29 2.21 -0.60
H 1.94 -0.96 -1.37
C 0.59 -0.07 1.26
C -3.72 -2.00 0.04
C -3.91 0.34 -0.59
Si 3.02 0.67 0.15
H 2.85 2.53 -1.48
C -4.44 -0.94 -0.49
C -2.43 -1.77 0.48
C 1.97 0.19 1.65
H -2.18 1.54 -0.20
H 4.79 1.77 1.48
C -1.86 -0.49 0.40
H 1.25 2.05 -0.90
H 2.01 1.00 2.38
H 2.30 3.04 0.12
H 2.40 -0.70 2.13
H -1.85 -2.58 0.90
H -4.50 1.13 -1.01
C -0.53 -0.26 0.86
H -4.17 -2.98 0.09
H 3.53 -0.48 -1.98
H 3.40 -1.64 -0.66
C 4.76 0.97 0.74
C 2.97 -0.74 -1.08
O -6.41 -0.23 -1.45
H 5.40 1.27 -0.09
C -2.61 0.56 -0.14
H 5.19 0.08 1.18

Structure: C[Si](C)(C)CC#Cc1ccc([N+](=O)[O-])cc1

24
C11H11NO
C 1.09 -2.14 1.02
C -0.35 0.62 -1.03
H -2.01 1.44 -3.67
H -0.51 -1.97 -0.39
H -4.59 1.72 -0.65
C 2.13 -1.49 1.70
C 0.49 -0.09 -0.11
O -4.18 2.73 -2.91
C 2.98 -2.24 2.68
H 3.94 -1.74 2.82
H -2.96 1.14 -0.47
H 0.92 -3.20 1.20
H 3.13 0.38 1.96
H -1.55 2.94 -2.92
H 3.17 -3.26 2.34
C 2.33 -0.14 1.45
N -3.66 1.60 -1.01
C -1.94 1.94 -2.71
H 1.69 1.61 0.38
C 1.52 0.56 0.56
C -1.05 1.22 -1.81
C -3.37 2.13 -2.22
C 0.28 -1.46 0.13
H 2.49 -2.30 3.65

Structure: Cc1ccc(C#CCC(N)=O)cc1

23
C11H11Cl
C -0.83 1.98 -3.97
H -0.41 -2.52 3.66
H -1.29 1.31 -4.69
C -1.55 1.25 -1.66
H 1.80 -0.58 -1.08
C 0.10 -0.81 0.97
H -2.49 1.76 -1.82
C 0.28 -1.43 1.99
C 0.63 0.61 -2.43
H -1.50 2.83 -3.83
H 0.53 -0.36 4.49
H 1.40 0.63 -3.19
H 0.10 2.34 -4.40
C 0.53 -2.13 3.25
C 0.86 -0.07 -1.25
H -2.10 0.55 0.29
H 2.13 -0.84 3.91
C 1.18 -1.20 4.26
C -0.58 1.28 -2.66
C -1.33 0.57 -0.47
Cl 1.48 -2.07 5.79
H 1.18 -2.99 3.08
C -0.13 -0.10 -0.25

Structure: Cc1ccc(C#CCCCl)cc1

27
C14H12O
O -3.28 0.90 -3.76
C 0.34 0.63 -0.61
C -3.05 -0.26 -1.87
H 2.76 1.55 3.18
H 2.81 -1.13 4.80
C 1.13 0.24 0.52
C 3.47 -0.97 3.94
C -0.33 0.96 -1.56
C 2.67 -0.55 2.74
C -4.41 0.16 -3.58
H 4.19 -0.21 4.21
H -5.16 0.27 -4.34
C 2.17 -1.49 1.84
C 1.41 -1.11 0.74
C 2.38 0.80 2.50
H -1.32 2.42 -2.69
C 1.62 1.19 1.41
H -2.62 -0.64 -0.96
H 1.04 -1.85 0.05
H -0.62 1.12 -3.63
H -5.08 -1.23 -2.06
H 4.00 -1.90 3.75
C -4.33 -0.56 -2.44
H 2.39 -2.54 2.00
C -2.46 0.63 -2.71
C -1.15 1.34 -2.71
H 1.41 2.24 1.24

Structure: Cc1ccc(C#CCc2ccco2)cc1